## Calculated bonds broken and formed (gas phase, 298.15 K, bond dissociation enthalpies in kJ/mol, machine-learned potential, ±2 kJ/mol)

C=C([SiH3])COC=CN + OO -> C=C(O)[SiH3] + NC=COCO; broken C-C in C=C([SiH3])COC=CN 375.2, O-O in OO 209.5; formed C-O in C=C(O)[SiH3] 421.3, C-O in NC=COCO 394.2; ΔH 584.7 - 815.5 = -230.8 kJ/mol

C[Si](C)(C)c1cncc2nscc12 + CCl -> C + C[Si](C)(C)c1cnc(Cl)c2nscc12; broken H-C in C[Si](C)(C)c1cncc2nscc12 444.3, C-Cl in CCl 349.7; formed H-C in C 438.0, C-Cl in C[Si](C)(C)c1cnc(Cl)c2nscc12 382.7; ΔH 794.0 - 820.7 = -26.7 kJ/mol

C=CCc1ccc(OC)cc1 + CCl -> CCc1ccc(OC)cc1 + C=CCl; broken C-C in C=CCc1ccc(OC)cc1 367.8, C-Cl in CCl 349.7; formed C-C in CCc1ccc(OC)cc1 321.9, C-Cl in C=CCl 396.0; ΔH 717.5 - 717.9 = -0.4 kJ/mol